# Calculated conformers (isolated molecules, atoms numbered as in the SMILES, hydrogens last, ±0.004 eV)

## C[C@]1(B(O)O)[C@@H](F)S[C@@H](O)[C@H]1F

| conformer | shape | energy above the lowest (eV) |
| --- | --- | --- |
| 1 | C1-C2-B3-O4 140°; C2-B3-O4-H16 8°; C2-B3-O5-H17 -177°; S8-C9-O10-H20 67° | 0.000 |
| 2 | C1-C2-B3-O4 64°; C2-B3-O4-H16 -174°; C2-B3-O5-H17 -6°; S8-C9-O10-H20 165° | 0.165 |
| 3 | C1-C2-B3-O4 28°; C2-B3-O4-H16 179°; C2-B3-O5-H17 17°; S8-C9-O10-H20 58°; hydrogen bond O10-H···O5 2.04 Å | 0.168 |

## NS(=O)(=O)CC(=O)c1nnon1

| conformer | shape | energy above the lowest (eV) |
| --- | --- | --- |
| 1 | H13-N1-S2-O3 -176°; N1-S2-C5-C6 67°; S2-C5-C6-O7 -79°; C5-C6-C8-N9 -172° | 0.000 |
| 2 | H13-N1-S2-O3 4°; N1-S2-C5-C6 69°; S2-C5-C6-O7 -89°; C5-C6-C8-N9 -168° | 0.024 |
| 3 | H13-N1-S2-O3 3°; N1-S2-C5-C6 69°; S2-C5-C6-O7 -95°; C5-C6-C8-N9 15° | 0.050 |
| 4 | H13-N1-S2-O3 140°; N1-S2-C5-C6 -51°; S2-C5-C6-O7 -81°; C5-C6-C8-N9 -171° | 0.071 |
| 5 | H13-N1-S2-O3 128°; N1-S2-C5-C6 -172°; S2-C5-C6-O7 -92°; C5-C6-C8-N9 -167° | 0.083 |

## COC1([C@H](N)N(C)C)CCCC1

| conformer | shape | energy above the lowest (eV) |
| --- | --- | --- |
| 1 | C1-O2-C3-C4 -170°; O2-C3-C4-N5 58°; C3-C4-N5-H17 -58°; C3-C4-N6-C7 73° | 0.000 |
| 2 | C1-O2-C3-C4 172°; O2-C3-C4-N5 47°; C3-C4-N5-H17 84°; C3-C4-N6-C7 73° | 0.017 |
| 3 | C1-O2-C3-C4 166°; O2-C3-C4-N5 42°; C3-C4-N5-H17 88°; C3-C4-N6-C7 -165°; hydrogen bond N5-H···O2 2.15 Å | 0.042 |
| 4 | C1-O2-C3-C4 -172°; O2-C3-C4-N5 56°; C3-C4-N5-H17 77°; C3-C4-N6-C7 -160° | 0.045 |
| 5 | C1-O2-C3-C4 173°; O2-C3-C4-N5 57°; C3-C4-N5-H17 -51°; C3-C4-N6-C7 55° | 0.082 |

## COc1nc(N)c2sc(N)nc2n1

| conformer | shape | energy above the lowest (eV) |
| --- | --- | --- |
| 1 | C1-O2-C3-N4 -180°; N4-C5-N6-H17 -15°; S8-C9-N10-H19 -167° | 0.000 |
| 2 | C1-O2-C3-N4 1°; N4-C5-N6-H17 157°; S8-C9-N10-H19 -26° | 0.053 |

## CCCSCC

| conformer | shape | energy above the lowest (eV) |
| --- | --- | --- |
| 1 | C1-C2-C3-S4 175°; C2-C3-S4-C5 63°; C3-S4-C5-C6 63° | 0.000 |
| 2 | C1-C2-C3-S4 60°; C2-C3-S4-C5 60°; C3-S4-C5-C6 61° | 0.002 |
| 3 | C1-C2-C3-S4 177°; C2-C3-S4-C5 72°; C3-S4-C5-C6 175° | 0.007 |
| 4 | C1-C2-C3-S4 -61°; C2-C3-S4-C5 -67°; C3-S4-C5-C6 -171° | 0.011 |
| 5 | C1-C2-C3-S4 -180°; C2-C3-S4-C5 -174°; C3-S4-C5-C6 -71° | 0.011 |

## C=C[C@H](C=O)S/C=C/CO

| conformer | shape | energy above the lowest (eV) |
| --- | --- | --- |
| 1 | C1-C2-C3-C4 -128°; C2-C3-C4-O5 -20°; C2-C3-S6-C7 60°; C3-S6-C7-C8 -144°; C7-C8-C9-O10 -124° | 0.000 |
| 2 | C1-C2-C3-C4 -127°; C2-C3-C4-O5 -20°; C2-C3-S6-C7 62°; C3-S6-C7-C8 -132°; C7-C8-C9-O10 -5° | 0.019 |
| 3 | C1-C2-C3-C4 -17°; C2-C3-C4-O5 132°; C2-C3-S6-C7 -169°; C3-S6-C7-C8 -143°; C7-C8-C9-O10 -122° | 0.024 |
| 4 | C1-C2-C3-C4 6°; C2-C3-C4-O5 -28°; C2-C3-S6-C7 66°; C3-S6-C7-C8 141°; C7-C8-C9-O10 10° | 0.034 |
| 5 | C1-C2-C3-C4 6°; C2-C3-C4-O5 -27°; C2-C3-S6-C7 61°; C3-S6-C7-C8 -148°; C7-C8-C9-O10 -121° | 0.037 |